**Geometry (computed, isolated molecules, Å, at the energy minimum)**

31
C13H17N
H 1.97 3.26 3.24
H 3.40 3.04 2.44
H -1.30 1.11 0.73
C 0.45 0.74 -0.47
C -0.23 1.23 0.65
H 3.60 1.68 0.45
N 2.52 2.62 2.70
H 2.39 0.57 -1.37
H 0.39 0.03 -2.46
C -0.68 -1.51 -1.37
H -2.29 0.61 -1.10
C 1.83 2.04 1.63
C 1.83 0.93 -0.51
C -1.70 0.31 -1.96
H 0.71 -3.17 0.41
H -0.10 2.23 2.54
H -2.85 -1.64 -2.02
H -1.66 -1.41 -3.31
C 2.52 1.56 0.52
H -0.02 -2.51 1.88
H -3.06 -1.57 0.05
C -0.97 -1.88 0.06
H 0.03 -2.23 -1.78
C -0.24 -0.00 -1.56
C -1.89 -1.19 -2.27
H 0.99 -1.49 0.85
C -2.18 -1.85 0.61
H -1.84 1.03 -2.77
H -2.32 -2.12 1.64
C 0.45 1.87 1.69
C 0.24 -2.29 0.85

Structure: C=C(C)[C@H]1CC[C@H]1c1ccc(N)cc1